## Computed enthalpies of isomers of C11H18O (isolated molecules, 298.15 K, machine-learned potential, ±2 kJ/mol)

isomer,enthalpy above the lowest of these (kJ/mol)
CC[C@@H]1CC[C@@H](C2CCC2)C1=O,0.0
C=C(C)/C=C/OCC(=C)C(C)C,114.5
C=C[C@@H](CO)C[C@@H](C=C)C1CC1,158.9